**Interaction energies (calculated, gas phase, molecules kept rigid in the shapes that they have in contact, zero with the same shapes far apart, ±0.004 eV)**

**c1cc[nH+]cc1 (pyridinium) and CF (fluoromethane), H···F**

distance (Å): energy (eV)
1.38: -0.265
1.58: -0.515
1.78: -0.567
1.98: -0.540
2.18: -0.487
2.48: -0.406
2.78: -0.337
3.28: -0.254
3.78: -0.199
4.78: -0.134
5.78: -0.096
7.78: -0.058

**C=C[C@@H]1C[C@@H]1[SiH3] and C (methane), Si···C**

3.68: -0.025
3.88: -0.050
4.08: -0.056
4.28: -0.053
4.48: -0.046
4.78: -0.035
5.08: -0.026
5.58: -0.015
6.08: -0.009
7.08: -0.003
8.08: -0.002
10.08: 0.000